Computed geometry and vibrations (gas phase, Å, at the energy minimum):

O=C(O)Cc1cc(=O)cco1, C7H6O4:

17
C7H6O4
C -1.08 1.63 1.33
C 0.26 -1.96 -1.77
H -1.24 -2.79 -0.48
C 1.18 0.10 -0.85
O -1.26 2.31 2.48
C -0.52 -2.02 -0.68
O 1.94 -0.76 -2.92
C 0.36 -0.05 0.19
H 0.31 0.34 2.29
O -1.87 1.65 0.42
H 1.04 1.61 1.32
H 1.84 0.96 -0.90
C 1.21 -0.86 -1.95
H 0.19 -2.73 -2.53
C 0.23 0.88 1.35
H -2.10 2.78 2.39
O -0.49 -1.10 0.32

Vibrational wavenumbers, cm⁻¹: 39, 50, 87, 160, 228, 290, 345, 410, 472, 509, 522, 556, 590, 658, 702, 734, 796, 833, 873, 890, 910, 950, 968, 983, 1068, 1161, 1189, 1210, 1249, 1288, 1316, 1408, 1420, 1441, 1455, 1639, 1693, 1736, 1830, 3075, 3128, 3219, 3224, 3242, 3768
Zero-point energy: 77.6 kcal/mol
Entropy at 298.15 K (vibrations below 60 cm^-1 counted as 60): 407.1 J/(mol K)
Rotational constants (GHz): 2.700, 0.629, 0.574

CC(=O)OCC(=O)/C=C\Cc1ccccc1, C13H14O3:

30
C13H14O3
C 0.80 1.61 -2.42
C 1.96 1.77 -3.18
H -5.23 -0.15 1.60
H 0.79 -1.84 -0.24
C 0.95 -0.49 2.10
O -2.79 -0.29 2.39
H 3.95 1.06 -3.55
C 1.90 -0.68 1.17
H -4.84 -0.14 -0.15
H -0.18 0.48 -0.88
H -1.22 1.07 2.44
O -0.88 -1.81 1.29
H -4.51 -1.57 0.85
C -4.53 -0.49 0.83
H 2.54 -2.03 -0.33
H 3.82 -0.72 -1.84
O -2.45 0.64 0.37
C 2.97 -0.07 -2.00
H -1.32 -0.11 3.76
C 0.73 0.61 -1.46
H -0.05 2.25 -2.59
C 1.82 -0.24 -1.24
H 2.88 -0.27 1.38
C 1.73 -1.31 -0.18
C -1.44 0.03 2.69
C -3.16 0.03 1.13
H 1.19 0.07 2.99
H 2.01 2.55 -3.93
C 3.04 0.93 -2.97
C -0.47 -0.88 1.95

Vibrational wavenumbers, cm⁻¹: 24, 29, 33, 44, 59, 88, 111, 122, 168, 231, 252, 304, 321, 341, 386, 411, 415, 490, 500, 549, 598, 602, 628, 665, 712, 734, 748, 766, 842, 864, 865, 893, 926, 940, 992, 1003, 1007, 1009, 1018, 1032, 1049, 1053, 1072, 1082, 1106, 1151, 1171, 1198, 1202, 1225, 1272, 1276, 1302, 1319, 1334, 1366, 1391, 1412, 1449, 1466, 1481, 1487, 1487, 1498, 1533, 1632, 1650, 1678, 1766, 1804, 3056, 3063, 3068, 3121, 3136, 3144, 3150, 3165, 3168, 3169, 3184, 3184, 3194, 3206
Zero-point energy: 152.4 kcal/mol
Entropy at 298.15 K (vibrations below 60 cm^-1 counted as 60): 531.0 J/(mol K)
Rotational constants (GHz): 0.943, 0.292, 0.243

CSCNC(=O)OCC(N)=O, C5H10N2O3S:

21
C5H10N2O3S
S 1.19 3.01 -0.78
H -1.01 -2.05 1.72
C -0.12 -2.28 1.13
H 1.17 3.09 1.57
H -1.47 -2.20 -1.94
N -1.09 -1.86 -1.07
H -0.40 2.51 0.97
C -0.53 -2.79 -0.25
H -0.89 2.07 -1.56
O -0.36 -3.95 -0.55
H 2.00 0.79 1.10
H -1.42 -1.00 -0.68
C 0.17 1.93 -1.79
O -1.07 0.22 0.91
O 0.73 -1.13 1.09
H 0.35 2.22 -2.83
C 0.13 0.07 1.03
C 0.68 2.43 0.86
H 0.44 0.89 -1.66
N 1.04 1.06 1.14
H 0.46 -3.06 1.60

Vibrational wavenumbers, cm⁻¹: 35, 50, 55, 89, 105, 148, 190, 216, 259, 267, 325, 349, 439, 458, 515, 540, 560, 652, 679, 713, 734, 764, 791, 862, 894, 967, 981, 1015, 1039, 1061, 1150, 1181, 1256, 1289, 1297, 1335, 1365, 1381, 1417, 1467, 1475, 1479, 1493, 1559, 1624, 1766, 1776, 3046, 3083, 3084, 3135, 3149, 3151, 3180, 3548, 3636, 3701
Zero-point energy: 104.0 kcal/mol
Entropy at 298.15 K (vibrations below 60 cm^-1 counted as 60): 467.6 J/(mol K)
Rotational constants (GHz): 1.947, 0.475, 0.423

C#Cc1ccc2nc(OC)[nH]c2c1, C10H8N2O:

21
C10H8N2O
H -1.59 -1.93 -0.80
C -0.49 0.69 -1.62
H -1.10 0.46 -2.48
C 0.25 1.88 -1.57
O -0.90 -2.89 1.50
H 1.60 3.11 -0.46
H -0.64 -2.42 3.50
N -0.96 -1.38 -0.24
C -0.49 -1.74 0.99
C 0.13 3.57 -3.60
C 1.05 2.18 -0.46
C 0.41 0.14 0.59
H -0.77 -4.15 3.06
H 0.73 -3.23 2.74
N 0.33 -0.88 1.54
C -0.35 -3.19 2.79
C 0.18 2.79 -2.67
H 1.75 1.57 1.49
C 1.14 1.33 0.63
H 0.09 4.25 -4.41
C -0.39 -0.15 -0.53

Vibrational wavenumbers, cm⁻¹: 62, 118, 119, 148, 196, 198, 255, 336, 349, 390, 408, 447, 467, 506, 574, 598, 605, 640, 660, 715, 735, 755, 769, 840, 868, 874, 962, 966, 1008, 1084, 1142, 1149, 1190, 1221, 1246, 1257, 1303, 1332, 1354, 1460, 1482, 1494, 1503, 1512, 1528, 1608, 1630, 1687, 2163, 3065, 3148, 3182, 3199, 3204, 3215, 3464, 3684
Zero-point energy: 100.2 kcal/mol
Entropy at 298.15 K (vibrations below 60 cm^-1 counted as 60): 429.4 J/(mol K)
Rotational constants (GHz): 3.136, 0.409, 0.362

NS(=O)(=O)CS(=O)(=O)c1nonc1Cl, C3H4ClN3O5S2:

18
C3H4ClN3O5S2
S -1.31 0.16 -1.29
O 0.04 1.50 1.24
H -2.26 1.45 0.28
O 2.03 -2.72 0.89
C 0.61 -1.51 1.92
Cl -0.57 -1.05 3.02
N 1.12 -2.71 1.91
O -1.35 -0.93 -0.38
H 0.42 1.74 -1.72
H -2.97 1.63 -1.26
N -2.14 1.44 -0.72
N 2.10 -1.50 0.28
C 0.37 0.76 -1.26
H 0.99 0.04 -1.80
S 1.03 0.93 0.39
O 2.32 1.52 0.25
C 1.24 -0.75 0.90
O -1.68 0.02 -2.66

Vibrational wavenumbers, cm⁻¹: 25, 55, 69, 125, 136, 152, 213, 217, 234, 276, 296, 316, 339, 373, 411, 441, 494, 502, 530, 549, 563, 593, 627, 712, 774, 789, 861, 906, 927, 934, 1038, 1089, 1112, 1123, 1184, 1214, 1248, 1386, 1405, 1415, 1428, 1433, 1545, 1577, 3084, 3162, 3542, 3669
Zero-point energy: 64.5 kcal/mol
Entropy at 298.15 K (vibrations below 60 cm^-1 counted as 60): 486.7 J/(mol K)
Rotational constants (GHz): 0.733, 0.414, 0.387